**Calculated conformers of C[C@@H]([C@@H]1CCCC[C@@H](C(N)=O)C1)[C@@H]1CC[C@@H]2C[C@@H](NN)CC[C@@H]2C1 (gas phase, atoms numbered as in the SMILES, hydrogens last, machine-learned potential, ±0.004 eV)**

conformer	shape	energy above the lowest (eV)
1	C1-C2-C3-C4 49°; C7-C8-C9-N10 -142°; C8-C9-N10-H39 -173°; C1-C2-C13-C14 166°; C17-C18-N19-N20 -61°	0.000
2	C1-C2-C3-C4 48°; C7-C8-C9-N10 -149°; C8-C9-N10-H39 -170°; C1-C2-C13-C14 164°; C17-C18-N19-N20 -61°	0.000
3	C1-C2-C3-C4 40°; C7-C8-C9-N10 -104°; C8-C9-N10-H39 176°; C1-C2-C13-C14 -76°; C17-C18-N19-N20 -167°	0.019
4	C1-C2-C3-C4 180°; C7-C8-C9-N10 -151°; C8-C9-N10-H39 -170°; C1-C2-C13-C14 57°; C17-C18-N19-N20 -166°	0.041
5	C1-C2-C3-C4 -60°; C7-C8-C9-N10 -152°; C8-C9-N10-H39 -173°; C1-C2-C13-C14 62°; C17-C18-N19-N20 -175°	0.055